**Calculated conformers (gas phase, atoms numbered as in the SMILES, hydrogens last, ±0.1 kcal/mol)**

CCCN(c1c[nH]nn1)[C@H]1CC[C@@H]2CCC[C@H](CN)CC[C@H]2C1

conformer	shape	energy above the lowest (kcal/mol)
1	C1-C2-C3-N4 -65°; C2-C3-N4-C5 -85°; C3-N4-C5-C6 14°; C3-N4-C10-C11 -65°; C16-C17-C18-N19 170°; N4 on C10 equatorial; C14 on C13 equatorial; C21 on C22 equatorial	0.00
2	C1-C2-C3-N4 58°; C2-C3-N4-C5 -95°; C3-N4-C5-C6 172°; C3-N4-C10-C11 -91°; C16-C17-C18-N19 170°; N4 on C10 equatorial; C14 on C13 equatorial; C21 on C22 equatorial	1.25
3	C1-C2-C3-N4 178°; C2-C3-N4-C5 -93°; C3-N4-C5-C6 -161°; C3-N4-C10-C11 -59°; C16-C17-C18-N19 -70°; N4 on C10 equatorial; C14 on C13 equatorial; C21 on C22 equatorial	1.27
4	C1-C2-C3-N4 173°; C2-C3-N4-C5 -79°; C3-N4-C5-C6 172°; C3-N4-C10-C11 -87°; C16-C17-C18-N19 -70°; N4 on C10 equatorial; C14 on C13 equatorial; C21 on C22 equatorial	1.87
5	C1-C2-C3-N4 60°; C2-C3-N4-C5 58°; C3-N4-C5-C6 -119°; C3-N4-C10-C11 62°; C16-C17-C18-N19 58°; N4 on C10 equatorial; C14 on C13 equatorial; C21 on C22 equatorial	2.44

CCCN(c1nnc(C(C)C)c(C=O)n1)[C@H](Cl)Br

conformer	shape	energy above the lowest (kcal/mol)
1	C1-C2-C3-N4 179°; C2-C3-N4-C5 -77°; C3-N4-C5-N6 -180°; N7-C8-C9-C10 -33°; C8-C12-C13-O14 9°	0.00
2	C1-C2-C3-N4 -62°; C2-C3-N4-C5 -75°; C3-N4-C5-N6 4°; N7-C8-C9-C10 -28°; C8-C12-C13-O14 10°	1.12
3	C1-C2-C3-N4 -60°; C2-C3-N4-C5 -74°; C3-N4-C5-N6 4°; N7-C8-C9-C10 29°; C8-C12-C13-O14 -7°	1.12
4	C1-C2-C3-N4 61°; C2-C3-N4-C5 -96°; C3-N4-C5-N6 173°; N7-C8-C9-C10 -94°; C8-C12-C13-O14 -8°	1.22
5	C1-C2-C3-N4 61°; C2-C3-N4-C5 79°; C3-N4-C5-N6 -8°; N7-C8-C9-C10 -115°; C8-C12-C13-O14 -3°	2.26

CCCN1C[C@](Br)([C@H](N)Sc2c[nH]cc2C)c2n[nH]nc2[C@@H]1C#N

conformer	shape	energy above the lowest (kcal/mol)
1	C1-C2-C3-N4 170°; C2-C3-N4-C5 -175°; C5-C6-C8-N9 49°; C6-C8-N9-H35 -70°; C6-C8-S10-C11 64°	0.00
2	C1-C2-C3-N4 -62°; C2-C3-N4-C5 -77°; C5-C6-C8-N9 -177°; C6-C8-N9-H35 179°; C6-C8-S10-C11 -160°	0.47
3	C1-C2-C3-N4 -61°; C2-C3-N4-C5 145°; C5-C6-C8-N9 47°; C6-C8-N9-H35 -176°; C6-C8-S10-C11 59°	0.65
4	C1-C2-C3-N4 170°; C2-C3-N4-C5 -176°; C5-C6-C8-N9 177°; C6-C8-N9-H35 -70°; C6-C8-S10-C11 104°; hydrogen bond N9-H···N18 2.24 Å	0.83

CCCN1C[C@](Br)([C@@H](N)Sc2c[nH]cc2C)c2n[nH]nc2[C@H]1C#N

conformer	shape	energy above the lowest (kcal/mol)
1	C1-C2-C3-N4 -177°; C2-C3-N4-C5 64°; C5-C6-C8-N9 176°; C6-C8-N9-H35 54°; C6-C8-S10-C11 -79°; hydrogen bond N9-H···N18 2.29 Å	0.00
2	C1-C2-C3-N4 -179°; C2-C3-N4-C5 63°; C5-C6-C8-N9 170°; C6-C8-N9-H35 58°; C6-C8-S10-C11 150°	0.85
3	C1-C2-C3-N4 -58°; C2-C3-N4-C5 -73°; C5-C6-C8-N9 -58°; C6-C8-N9-H35 -75°; C6-C8-S10-C11 -48°	0.96
4	C1-C2-C3-N4 97°; C2-C3-N4-C5 173°; C5-C6-C8-N9 -73°; C6-C8-N9-H35 174°; C6-C8-S10-C11 106°; hydrogen bond N9-H···N4 2.26 Å	1.32
5	C1-C2-C3-N4 -63°; C2-C3-N4-C5 -80°; C5-C6-C8-N9 175°; C6-C8-N9-H35 -177°; C6-C8-S10-C11 100°	2.30

CCCN1C[C@H](C)C[C@H]1C(=O)N[C@H]1CCNc2nnncc2N1

conformer	shape	energy above the lowest (kcal/mol)
1	C1-C2-C3-N4 76°; C2-C3-N4-C5 -162°; C8-C9-C10-O11 -73°; C9-C10-N12-C13 -180°; C10-N12-C13-C14 171°; hydrogen bond N12-H···N4 2.19 Å; hydrogen bond N23-H···O11 2.30 Å	0.00
2	C1-C2-C3-N4 179°; C2-C3-N4-C5 -171°; C8-C9-C10-O11 -76°; C9-C10-N12-C13 178°; C10-N12-C13-C14 179°; hydrogen bond N12-H···N4 2.14 Å; hydrogen bond N23-H···O11 2.22 Å	1.32
3	C1-C2-C3-N4 -59°; C2-C3-N4-C5 -64°; C8-C9-C10-O11 -65°; C9-C10-N12-C13 -176°; C10-N12-C13-C14 77°; hydrogen bond N12-H···N4 2.11 Å	2.34
4	C1-C2-C3-N4 -175°; C2-C3-N4-C5 -66°; C8-C9-C10-O11 -79°; C9-C10-N12-C13 180°; C10-N12-C13-C14 177°; hydrogen bond N12-H···N4 2.15 Å; hydrogen bond N23-H···O11 2.15 Å	3.00
5	C1-C2-C3-N4 175°; C2-C3-N4-C5 61°; C8-C9-C10-O11 -71°; C9-C10-N12-C13 -179°; C10-N12-C13-C14 78°; hydrogen bond N12-H···N4 2.11 Å	4.97

CCCNC(=O)O[C@H](NS(=O)(=O)c1nnsn1)Oc1ncno1

conformer	shape	energy above the lowest (kcal/mol)
1	C1-C2-C3-N4 64°; C2-C3-N4-C5 -99°; C3-N4-C5-O6 177°; N4-C5-O7-C8 -177°; C5-O7-C8-N9 -94°	0.00
2	C1-C2-C3-N4 63°; C2-C3-N4-C5 80°; C3-N4-C5-O6 7°; N4-C5-O7-C8 -177°; C5-O7-C8-N9 -153°; hydrogen bond N9-H···N20 2.21 Å	0.10
3	C1-C2-C3-N4 -178°; C2-C3-N4-C5 78°; C3-N4-C5-O6 -170°; N4-C5-O7-C8 -176°; C5-O7-C8-N9 -94°	0.12
4	C1-C2-C3-N4 -179°; C2-C3-N4-C5 81°; C3-N4-C5-O6 6°; N4-C5-O7-C8 -177°; C5-O7-C8-N9 -165°	0.17